Computed geometry (isolated molecules, Å, at the energy minimum)

48
C18H26N2S2
H 2.52 -1.28 3.13
C -1.51 -2.29 1.87
H 0.44 2.29 2.09
H -2.11 -1.38 1.99
C -0.36 -2.00 0.91
C 1.65 2.83 -2.27
H 3.29 1.43 -2.95
C 3.05 2.28 -2.33
H 0.72 4.02 1.98
H -3.61 -2.20 0.10
H 1.09 -2.27 3.45
C -2.45 -1.91 -2.23
C 1.47 3.26 -0.82
H -3.17 -3.65 2.02
S 0.83 -0.78 1.55
N 3.65 2.29 -1.00
H 2.81 2.09 2.02
C 2.42 2.82 1.30
H 0.84 2.35 -2.82
C -0.49 1.84 -0.22
C 0.90 3.07 1.49
C 1.73 -1.88 2.67
H 1.82 4.29 -0.71
N -1.67 -0.40 -0.56
C 0.23 3.08 0.05
H 0.00 -1.56 -1.15
H 2.99 3.74 1.41
C -2.36 -3.42 1.33
C 2.46 2.34 -0.13
H -2.39 0.27 -2.44
H -1.11 -2.54 2.85
H -1.75 -4.33 1.24
C -1.85 -2.67 -1.04
S 2.81 3.83 -3.24
H 0.22 -2.91 0.77
C -0.87 -1.63 -0.48
H 2.19 -2.70 2.11
H -3.53 -3.86 -0.44
H -3.39 -2.34 -2.57
H -1.75 -1.91 -3.06
H -1.31 -3.56 -1.36
H -3.63 -0.30 -1.33
H 4.20 3.14 -0.89
H 2.03 1.33 -0.16
C -2.62 -0.49 -1.69
H -0.46 3.92 -0.03
C -2.93 -3.05 -0.03
C -1.04 0.78 -0.38

Structure: CS[C@H]1CCC[C@H]2CCN(C#C[C@H]3CC[C@@H]4N[C@@H]5S[C@@H]5[C@@H]34)[C@H]21

52
C18H28N2OS3
H -1.67 2.48 1.63
H -3.85 0.69 -1.09
H -2.43 1.48 2.86
S -0.19 2.52 -2.42
H -0.61 2.22 4.03
N 0.37 1.65 0.11
C -0.04 -3.22 0.03
S 0.19 0.29 2.78
H 0.86 -3.42 -0.55
H -3.76 2.33 0.63
H 4.85 -0.85 -4.40
C 1.00 2.20 -1.08
C 2.55 -0.59 -0.26
C -0.71 -1.93 -0.43
H 1.07 1.48 0.81
C 2.56 -0.91 -3.02
H 0.50 2.70 2.72
C -1.72 0.80 -0.93
C -1.13 0.42 1.52
C 3.75 -0.54 -0.96
H 0.77 -4.13 1.80
H 4.68 -0.39 -0.43
H 1.13 1.92 4.18
C -3.39 1.35 0.92
H 1.05 -2.38 1.67
C 1.34 -0.77 -0.93
N 0.14 -0.78 -0.17
C 3.76 -0.70 -2.35
O -0.86 -2.93 2.25
H -0.61 -2.49 3.07
C -2.14 1.51 1.81
H 0.44 -1.08 -2.86
S 5.32 -0.63 -3.17
H -4.19 0.87 1.48
H 2.54 -0.48 0.81
C 1.36 -0.94 -2.31
H -0.73 -4.05 -0.15
H -1.00 -2.03 -1.49
H -2.51 2.37 -2.18
H -1.78 2.97 -0.68
H -1.62 -0.55 1.61
H 1.78 1.58 -1.52
H 2.55 -1.03 -4.09
H -3.17 -0.55 -0.08
C 0.29 1.95 3.48
C 0.32 -3.18 1.50
H -1.57 0.15 -1.78
H 1.45 3.15 -0.78
C -3.09 0.51 -0.33
H -1.63 -1.82 0.13
C -0.54 0.52 0.08
C -1.69 2.23 -1.47

Structure: CS[C@H]1CCC[C@H]2CSCN[C@]21N(CCCO)c1ccc(S)cc1

52
C18H28N2OS3
C 1.35 1.07 -0.92
C 1.09 1.72 -2.28
H -0.99 2.16 -1.96
H 2.29 -2.81 2.04
N 0.22 0.24 -0.47
C -1.60 -1.60 -3.15
H 3.14 2.44 4.03
H -0.83 -1.08 2.47
H 1.01 -2.03 2.97
H -0.64 2.38 0.74
C -1.19 -2.38 0.87
H 1.19 -3.52 -2.99
C -2.15 -0.05 1.19
H -2.27 0.18 0.13
H -2.08 1.00 3.06
C 2.20 1.94 3.81
C 0.81 -1.79 -1.78
H -3.05 -0.58 1.51
H 1.48 1.88 -0.21
C 0.36 -0.25 0.92
H 0.92 0.96 -3.05
H 1.99 2.26 -2.56
N 1.52 -1.14 1.08
H -2.07 -2.77 1.37
H -2.83 1.92 1.77
H -2.54 -1.51 -3.68
H 0.38 0.49 2.90
H 2.31 -0.60 1.38
C -0.67 1.94 1.74
C -1.27 -0.68 -2.17
O 0.07 3.73 -1.32
H 2.28 0.50 -0.96
H 2.20 0.96 4.30
S 0.20 -3.49 1.24
H -1.37 -2.40 -0.20
H -2.23 -3.36 -5.07
H -1.96 0.13 -1.94
H 1.74 -1.88 -1.24
C 1.34 -2.28 1.95
H -0.55 2.76 2.45
C -0.72 -2.64 -3.45
C -0.08 -0.77 -1.45
C 0.47 0.96 1.91
C -0.09 2.68 -2.26
C -2.01 1.24 1.99
S 2.11 1.76 2.02
H 1.38 2.55 4.18
H 0.85 4.24 -1.57
H -0.25 3.08 -3.27
C 0.49 -2.72 -2.76
S -1.06 -3.86 -4.68
C -0.94 -0.96 1.39

Structure: CS[C@H]1CCC[C@H]2CSCN[C@@]21N(CCCO)c1ccc(S)cc1

52
C18H28N2OS3
S 1.96 -1.45 -0.21
C 3.39 -1.76 -1.26
S -3.60 -0.17 -1.54
H 1.91 -0.88 -3.15
H 3.31 3.12 1.07
H -0.64 4.73 1.53
C 0.03 3.89 1.35
C 0.25 -2.23 -2.79
H 0.32 -0.15 -3.30
C -0.46 -0.20 -0.66
S 2.16 5.68 1.48
H -2.63 1.44 -0.09
H 0.84 -2.96 -2.23
C 0.31 1.51 0.94
H 0.11 -2.86 3.47
C -1.20 -0.09 1.86
C -1.20 -1.51 2.45
C -2.76 -1.40 -0.52
C -1.15 -2.13 -2.22
H -0.54 1.68 -1.44
H 1.07 6.31 1.92
H -1.61 -3.12 -2.18
C 1.41 4.09 1.30
H -1.72 -2.23 1.82
H 2.35 0.87 0.77
H 3.83 -0.82 -1.61
H -0.83 -2.22 -0.10
H -3.24 -2.36 -0.76
C 2.23 2.99 1.08
H 4.11 -2.27 -0.63
H 0.65 -2.44 1.85
N -0.23 0.19 0.79
C 0.19 -2.04 2.76
H -2.78 2.02 -1.75
O 1.04 -1.07 3.35
N -1.10 0.84 -1.47
H -1.78 -1.44 3.38
C -1.26 -1.52 -0.81
H 1.43 0.62 -1.28
H -2.98 -1.20 0.53
H -1.58 2.50 1.25
C -2.47 1.17 -1.14
H 0.20 -2.58 -3.82
C 1.69 1.72 0.91
C 0.91 -0.87 -2.72
H 1.35 -0.51 2.64
H -0.90 0.56 2.68
H -2.23 0.20 1.62
H -1.75 -1.53 -2.90
H 3.15 -2.39 -2.11
C 0.96 -0.36 -1.29
C -0.50 2.62 1.18

Structure: CS[C@H]1CCC[C@@H]2CSCN[C@@]21N(CCCO)c1ccc(S)cc1

32
C10H19NOS
H 0.30 -1.44 1.72
C -0.32 -0.76 1.15
H 2.10 -0.30 -2.37
C 1.47 0.89 0.35
N -1.38 -1.51 0.46
H -1.33 -0.13 2.94
H -2.75 -0.13 -0.44
H -0.75 -2.77 -1.27
H 3.56 -0.21 -1.34
H 0.97 -1.01 -0.51
H -2.39 -1.07 -2.74
H -0.37 0.20 -2.03
S 2.19 1.75 -1.08
H 2.30 0.39 0.87
C -2.15 -1.64 -1.84
C -0.67 0.26 -0.99
H 3.44 0.77 -2.81
C 0.27 1.28 2.51
H -2.14 -1.75 1.08
C -0.85 0.34 2.08
H -1.62 0.91 1.56
C -1.84 -0.69 -0.69
C 2.88 0.35 -1.98
H 1.70 2.62 1.60
H 0.15 2.54 0.78
H -0.96 1.30 -0.80
C 0.90 1.94 1.30
H 1.03 0.71 3.06
H -3.02 -2.25 -1.58
O -1.04 -2.45 -2.13
H -0.12 2.03 3.20
C 0.45 -0.18 -0.04

Structure: CS[C@H]1CCC[C@H]2N[C@H](CO)C[C@H]21

32
C10H19NOS
H 0.55 -1.33 -1.56
H 1.61 -0.18 0.24
H -0.65 1.87 0.22
C -1.36 -1.81 -0.67
S 0.42 1.49 -2.47
C -0.50 -1.03 -1.65
C 1.16 0.78 0.51
H -1.30 -2.88 -0.89
H -1.66 0.77 -1.58
H 2.10 0.48 3.85
H -0.43 0.26 -4.38
H -1.47 -2.11 1.48
H 0.03 1.92 -4.76
H -0.80 -1.24 -2.68
H -1.50 1.61 -3.92
H 3.13 0.54 2.42
O 2.11 -1.19 2.64
H 1.19 -1.41 2.82
H 0.15 -1.86 0.86
C -0.89 -1.54 0.75
H 1.77 1.58 0.09
H 1.01 1.94 2.31
H -2.03 0.21 1.23
C -0.98 -0.06 1.11
C -0.47 1.29 -4.03
H -0.80 0.80 2.97
N -0.25 0.22 2.36
C -0.30 0.84 0.06
H -2.41 -1.52 -0.79
C 2.17 0.21 2.79
C 1.04 0.88 2.03
C -0.62 0.47 -1.39

Structure: CS[C@H]1CCC[C@H]2N[C@@H](CO)C[C@H]21